Conformers, computed (isolated molecules, atoms numbered as in the SMILES, hydrogens last, ±0.004 eV):

**CN(C)[C@H]1SC[C@H]2CC[C@@H]2[C@]1(C)C=O**

| conformer | shape | energy above the lowest (eV) |
| --- | --- | --- |
| 1 | C1-N2-C4-S5 65°; C10-C11-C13-O14 74°; N2 on C4 axial; C8 on C7 equatorial; C9 on C10 equatorial; C12 on C11 equatorial; C13 on C11 axial | 0.000 |
| 2 | C1-N2-C4-S5 -59°; C10-C11-C13-O14 19°; N2 on C4 axial; C8 on C7 equatorial; C9 on C10 equatorial; C12 on C11 equatorial; C13 on C11 axial | 0.005 |
| 3 | C1-N2-C4-S5 -39°; C10-C11-C13-O14 -89° | 0.038 |
| 4 | C1-N2-C4-S5 83°; C10-C11-C13-O14 109° | 0.102 |
| 5 | C1-N2-C4-S5 179°; C10-C11-C13-O14 -79° | 0.141 |

**CN(C)[C@H]1SC[C@@H]2CC[C@H]2[C@@]1(C)C=O**

| conformer | shape | energy above the lowest (eV) |
| --- | --- | --- |
| 1 | C1-N2-C4-S5 -63°; C10-C11-C13-O14 -96°; N2 on C4 equatorial; C8 on C7 equatorial; C9 on C10 equatorial; C12 on C11 equatorial; C13 on C11 axial | 0.000 |
| 2 | C1-N2-C4-S5 -42°; C10-C11-C13-O14 8°; N2 on C4 equatorial; C8 on C7 equatorial; C9 on C10 equatorial; C12 on C11 equatorial; C13 on C11 axial | 0.086 |
| 3 | C1-N2-C4-S5 73°; C10-C11-C13-O14 18° | 0.149 |
| 4 | C1-N2-C4-S5 -84°; C10-C11-C13-O14 -99°; N2 on C4 equatorial; C8 on C7 equatorial; C9 on C10 equatorial; C12 on C11 equatorial; C13 on C11 axial | 0.149 |
| 5 | C1-N2-C4-S5 79°; C10-C11-C13-O14 -120° | 0.215 |

**CO/C(CCCO)=N/C[SiH3]**

| conformer | shape | energy above the lowest (eV) |
| --- | --- | --- |
| 1 | C1-O2-C3-C4 177°; O2-C3-C4-C5 -94°; C3-C4-C5-C6 50°; C4-C5-C6-O7 55°; C5-C6-O7-H20 -75° | 0.000 |
| 2 | C1-O2-C3-C4 179°; O2-C3-C4-C5 -96°; C3-C4-C5-C6 73°; C4-C5-C6-O7 -67°; C5-C6-O7-H20 67° | 0.052 |
| 3 | C1-O2-C3-C4 177°; O2-C3-C4-C5 -89°; C3-C4-C5-C6 -177°; C4-C5-C6-O7 63°; C5-C6-O7-H20 -179° | 0.076 |
| 4 | C1-O2-C3-C4 179°; O2-C3-C4-C5 -96°; C3-C4-C5-C6 65°; C4-C5-C6-O7 65°; C5-C6-O7-H20 -160° | 0.107 |
| 5 | C1-O2-C3-C4 177°; O2-C3-C4-C5 -90°; C3-C4-C5-C6 180°; C4-C5-C6-O7 -62°; C5-C6-O7-H20 179° | 0.107 |

**CO/C(CCCO)=N\C[SiH3]**

| conformer | shape | energy above the lowest (eV) |
| --- | --- | --- |
| 1 | C1-O2-C3-C4 -10°; O2-C3-C4-C5 -86°; C3-C4-C5-C6 -49°; C4-C5-C6-O7 -50°; C5-C6-O7-H20 75°; hydrogen bond O7-H···N8 2.08 Å | 0.000 |
| 2 | C1-O2-C3-C4 1°; O2-C3-C4-C5 -173°; C3-C4-C5-C6 -70°; C4-C5-C6-O7 89°; C5-C6-O7-H20 -39°; hydrogen bond O7-H···N8 1.85 Å | 0.024 |
| 3 | C1-O2-C3-C4 -9°; O2-C3-C4-C5 -85°; C3-C4-C5-C6 -80°; C4-C5-C6-O7 68°; C5-C6-O7-H20 -59°; hydrogen bond O7-H···N8 2.02 Å | 0.065 |
| 4 | C1-O2-C3-C4 -6°; O2-C3-C4-C5 172°; C3-C4-C5-C6 -72°; C4-C5-C6-O7 -60°; C5-C6-O7-H20 174° | 0.085 |
| 5 | C1-O2-C3-C4 -3°; O2-C3-C4-C5 180°; C3-C4-C5-C6 -177°; C4-C5-C6-O7 60°; C5-C6-O7-H20 66° | 0.114 |

**O=C(O)c1ccc(F)s1**

| conformer | shape | energy above the lowest (eV) |
| --- | --- | --- |
| 1 | O1-C2-O3-H10 0°; O1-C2-C4-C5 180° | 0.000 |
| 2 | O1-C2-O3-H10 0°; O1-C2-C4-C5 0° | 0.005 |
| 3 | O1-C2-O3-H10 180°; O1-C2-C4-C5 180° | 0.248 |
| 4 | O1-C2-O3-H10 179°; O1-C2-C4-C5 -1° | 0.296 |

**CS[C@H]1CCC[C@@H](N)C1**

| conformer | shape | energy above the lowest (eV) |
| --- | --- | --- |
| 1 | C1-S2-C3-C4 69°; C6-C7-N8-H21 -61°; S2 on C3 equatorial; N8 on C7 equatorial | 0.000 |
| 2 | C1-S2-C3-C4 70°; C6-C7-N8-H21 180°; S2 on C3 equatorial; N8 on C7 equatorial | 0.003 |
| 3 | C1-S2-C3-C4 169°; C6-C7-N8-H21 -56°; S2 on C3 equatorial; N8 on C7 equatorial | 0.005 |
| 4 | C1-S2-C3-C4 -68°; C6-C7-N8-H21 -178°; S2 on C3 equatorial; N8 on C7 equatorial | 0.015 |
| 5 | C1-S2-C3-C4 -62°; C6-C7-N8-H21 63°; S2 on C3 equatorial; N8 on C7 equatorial | 0.028 |